Bonds broken and formed, calculated (isolated molecules, 298.15 K, bond dissociation enthalpies in kJ/mol, ±2 kJ/mol)

CCCC=CC(=O)CC(=O)O + [H][H] (hydrogen) → CCCC=CC(C)=O + O=CO (formic acid); broken C-C in CCCC=CC(=O)CC(=O)O 358.9, H-H in [H][H] (hydrogen) 435.4; formed C-H in CCCC=CC(C)=O 402.9, C-H in O=CO (formic acid) 411.6; ΔH 794.3 - 814.5 = -20.2 kJ/mol